Calculated conformers of CSCC(=C=O)Cc1ccccc1 (isolated molecules, atoms numbered as in the SMILES, hydrogens last, from a machine-learned potential, ±0.004 eV)

conformer: shape | energy above the lowest (eV)
- 1: C1-S2-C3-C4 -63°; S2-C3-C4-C5 118°; C3-C4-C7-C8 -58°; C4-C7-C8-C9 -75° | 0.000
- 2: C1-S2-C3-C4 65°; S2-C3-C4-C5 -111°; C3-C4-C7-C8 -174°; C4-C7-C8-C9 89° | 0.033
- 3: C1-S2-C3-C4 161°; S2-C3-C4-C5 113°; C3-C4-C7-C8 -54°; C4-C7-C8-C9 -74° | 0.064
- 4: C1-S2-C3-C4 -158°; S2-C3-C4-C5 -114°; C3-C4-C7-C8 53°; C4-C7-C8-C9 75° | 0.064